Effects of one substituent, computed (isolated molecules, 298.15 K, machine-learned potential, ±0.02 eV):

Bond dissociation enthalpy

{"substituent": "hydroxymethyl", "molecule": "COCNC(=O)OCCO", "product": "[CH2]OC + [NH]C(=O)OCCO", "bond_dissociation_enthalpy_ev": 4.246}
{"substituent": "acetyl", "molecule": "COCNC(=O)OCC(C)=O", "product": "[CH2]OC + CC(=O)COC([NH])=O", "bond_dissociation_enthalpy_ev": 4.253}
{"substituent": "mercapto", "molecule": "COCNC(=O)OCS", "product": "[CH2]OC + [NH]C(=O)OCS", "bond_dissociation_enthalpy_ev": 4.237}
{"substituent": "methyl", "molecule": "CCOC(=O)NCOC", "product": "CCOC([NH])=O + [CH2]OC", "bond_dissociation_enthalpy_ev": 4.202}
{"substituent": "methylthio", "molecule": "COCNC(=O)OCSC", "product": "[CH2]OC + CSCOC([NH])=O", "bond_dissociation_enthalpy_ev": 4.122}
{"substituent": "benzyl", "molecule": "COCNC(=O)OCCc1ccccc1", "product": "[CH2]OC + [NH]C(=O)OCCc1ccccc1", "bond_dissociation_enthalpy_ev": 4.207}
{"substituent": "hydroxy", "molecule": "COCNC(=O)OCO", "product": "[CH2]OC + [NH]C(=O)OCO", "bond_dissociation_enthalpy_ev": 4.258}
{"substituent": "isopropyl", "molecule": "COCNC(=O)OCC(C)C", "product": "[CH2]OC + CC(C)COC([NH])=O", "bond_dissociation_enthalpy_ev": 4.199}
{"substituent": "dimethylamino", "molecule": "COCNC(=O)OCN(C)C", "product": "[CH2]OC + CN(C)COC([NH])=O", "bond_dissociation_enthalpy_ev": 4.162}
{"substituent": "amino", "molecule": "COCNC(=O)OCN", "product": "[CH2]OC + [NH]C(=O)OCN", "bond_dissociation_enthalpy_ev": 4.140}
{"substituent": "ethynyl", "molecule": "C#CCOC(=O)NCOC", "product": "C#CCOC([NH])=O + [CH2]OC", "bond_dissociation_enthalpy_ev": 4.226}
{"substituent": "methoxy", "molecule": "COCNC(=O)OCOC", "product": "[CH2]OC + COCOC([NH])=O", "bond_dissociation_enthalpy_ev": 4.246}
{"substituent": "trifluoromethyl", "molecule": "COCNC(=O)OCC(F)(F)F", "product": "[CH2]OC + [NH]C(=O)OCC(F)(F)F", "bond_dissociation_enthalpy_ev": 4.256}
{"substituent": "fluoro", "molecule": "COCNC(=O)OCF", "product": "[CH2]OC + [NH]C(=O)OCF", "bond_dissociation_enthalpy_ev": 4.260}
{"substituent": "cyano", "molecule": "COCNC(=O)OCC#N", "product": "[CH2]OC + N#CCOC([NH])=O", "bond_dissociation_enthalpy_ev": 4.273}
{"substituent": "aminomethyl", "molecule": "COCNC(=O)OCCN", "product": "[CH2]OC + [NH]C(=O)OCCN", "bond_dissociation_enthalpy_ev": 4.198}
{"substituent": "H", "molecule": "COCNC(=O)OC", "product": "[CH2]OC + COC([NH])=O", "bond_dissociation_enthalpy_ev": 4.202}
{"substituent": "ethyl", "molecule": "CCCOC(=O)NCOC", "product": "CCCOC([NH])=O + [CH2]OC", "bond_dissociation_enthalpy_ev": 4.196}
{"substituent": "methylsulfonyl", "molecule": "COCNC(=O)OCS(C)(=O)=O", "product": "[CH2]OC + CS(=O)(=O)COC([NH])=O", "bond_dissociation_enthalpy_ev": 4.275}
{"substituent": "carboxy", "molecule": "COCNC(=O)OCC(=O)O", "product": "[CH2]OC + [NH]C(=O)OCC(=O)O", "bond_dissociation_enthalpy_ev": 4.262}

Deprotonation enthalpy

{"substituent": "2-thienyl", "molecule": "O=C(CBr)Cc1cccs1", "product": "O=C([CH-]Br)Cc1cccs1", "deprotonation_enthalpy_ev": 15.206}
{"substituent": "acetamido", "molecule": "CC(=O)NCC(=O)CBr", "product": "CC(=O)NCC(=O)[CH-]Br", "deprotonation_enthalpy_ev": 14.917}
{"substituent": "dimethylamino", "molecule": "CN(C)CC(=O)CBr", "product": "CN(C)CC(=O)[CH-]Br", "deprotonation_enthalpy_ev": 15.338}
{"substituent": "dimethoxyphosphoryloxy", "molecule": "COP(=O)(OC)OCC(=O)CBr", "product": "COP(=O)(OC)OCC(=O)[CH-]Br", "deprotonation_enthalpy_ev": 15.020}
{"substituent": "formyl", "molecule": "O=CCC(=O)CBr", "product": "O=CCC(=O)[CH-]Br", "deprotonation_enthalpy_ev": 15.084}
{"substituent": "methoxy", "molecule": "COCC(=O)CBr", "product": "COCC(=O)[CH-]Br", "deprotonation_enthalpy_ev": 15.370}
{"substituent": "ethyl", "molecule": "CCCC(=O)CBr", "product": "CCCC(=O)[CH-]Br", "deprotonation_enthalpy_ev": 15.384}
{"substituent": "amino", "molecule": "NCC(=O)CBr", "product": "NCC(=O)[CH-]Br", "deprotonation_enthalpy_ev": 15.320}
{"substituent": "methylthio", "molecule": "CSCC(=O)CBr", "product": "CSCC(=O)[CH-]Br", "deprotonation_enthalpy_ev": 15.244}
{"substituent": "4-cyanophenyl", "molecule": "N#Cc1ccc(CC(=O)CBr)cc1", "product": "N#Cc1ccc(CC(=O)[CH-]Br)cc1", "deprotonation_enthalpy_ev": 14.948}
{"substituent": "carbamoyl", "molecule": "NC(=O)CC(=O)CBr", "product": "NC(=O)CC(=O)[CH-]Br", "deprotonation_enthalpy_ev": 14.766}
{"substituent": "hydroxy", "molecule": "O=C(CO)CBr", "product": "O=C([CH-]Br)CO", "deprotonation_enthalpy_ev": 15.025}
{"substituent": "cyano", "molecule": "N#CCC(=O)CBr", "product": "N#CCC(=O)[CH-]Br", "deprotonation_enthalpy_ev": 14.923}
{"substituent": "acetoxy", "molecule": "CC(=O)OCC(=O)CBr", "product": "CC(=O)OCC(=O)[CH-]Br", "deprotonation_enthalpy_ev": 15.290}
{"substituent": "aminomethyl", "molecule": "NCCC(=O)CBr", "product": "NCCC(=O)[CH-]Br", "deprotonation_enthalpy_ev": 15.344}
{"substituent": "2-oxopropyl", "molecule": "CC(=O)CCC(=O)CBr", "product": "CC(=O)CCC(=O)[CH-]Br", "deprotonation_enthalpy_ev": 15.244}
{"substituent": "methoxycarbonyl", "molecule": "COC(=O)CC(=O)CBr", "product": "COC(=O)CC(=O)[CH-]Br", "deprotonation_enthalpy_ev": 15.204}
{"substituent": "cyclopropyl", "molecule": "O=C(CBr)CC1CC1", "product": "O=C([CH-]Br)CC1CC1", "deprotonation_enthalpy_ev": 15.375}
{"substituent": "acetyl", "molecule": "CC(=O)CC(=O)CBr", "product": "CC(=O)CC(=O)[CH-]Br", "deprotonation_enthalpy_ev": 15.036}
{"substituent": "methyl", "molecule": "CCC(=O)CBr", "product": "CCC(=O)[CH-]Br", "deprotonation_enthalpy_ev": 15.511}